Molecules relaxed and distorted, calculated positions (Å). Atoms in the order of the SMILES, hydrogens last

# C=C(/C=C/P(C)C)P(C)C

Relaxed:
26
positions
C -2.303 1.637 -1.034
C -1.307 0.782 -0.746
C -0.760 0.772 0.616
C 0.087 -0.138 1.120
P 0.678 -0.046 2.831
C 2.477 -0.288 2.524
C 0.271 -1.758 3.368
P -0.643 -0.442 -1.932
C -1.492 0.049 -3.481
C 1.000 0.326 -2.253
H -2.765 1.689 -2.008
H -2.687 2.304 -0.271
H -1.094 1.582 1.261
H 0.416 -0.971 0.499
H 2.667 -1.150 1.883
H 2.890 0.604 2.055
H 2.985 -0.437 3.477
H 0.626 -2.504 2.656
H -0.808 -1.858 3.477
H 0.730 -1.947 4.338
H -2.551 -0.199 -3.425
H -1.058 -0.532 -4.293
H -1.378 1.110 -3.704
H 1.615 0.272 -1.357
H 0.901 1.370 -2.552
H 1.499 -0.230 -3.045

2.239 eV higher:
26
positions
C -2.303 1.637 -1.034
C -1.307 0.782 -0.746
C -0.760 0.772 0.616
C 0.087 -0.138 1.120
P 0.678 -0.046 2.831
C 2.477 -0.288 2.524
C 0.271 -1.758 3.368
P -0.444 -0.809 -2.288
C -1.492 0.049 -3.481
C 1.000 0.326 -2.253
H -2.765 1.689 -2.008
H -2.687 2.304 -0.271
H -1.094 1.582 1.261
H 0.416 -0.971 0.499
H 2.667 -1.150 1.883
H 2.890 0.604 2.055
H 2.985 -0.437 3.477
H 0.626 -2.504 2.656
H -0.808 -1.858 3.477
H 0.730 -1.947 4.338
H -2.551 -0.199 -3.425
H -1.058 -0.532 -4.293
H -1.378 1.110 -3.704
H 1.615 0.272 -1.357
H 0.901 1.370 -2.552
H 1.499 -0.230 -3.045

# COc1ccc(C[C@@H](CC=O)OC)cc1

1.947 eV higher:
31
positions
C -1.360 4.249 -2.304
O -0.756 3.090 -2.907
C -0.244 2.211 -2.031
C 0.266 1.045 -2.673
C 0.859 0.131 -1.764
C 0.829 0.217 -0.428
C 1.388 -0.901 0.528
C 0.337 -1.700 1.198
C -0.448 -2.526 0.233
C -1.750 -3.023 0.879
O -2.164 -2.627 1.953
O 0.990 -2.571 2.110
C 1.080 -2.107 3.453
C 0.224 1.290 0.165
C -0.235 2.299 -0.681
H -0.792 4.791 -1.704
H -2.220 3.914 -1.769
H -1.719 4.900 -3.263
H 0.441 0.987 -3.732
H 1.406 -0.867 -2.238
H 2.045 -1.635 -0.098
H 2.088 -0.426 1.211
H -0.256 -0.951 1.717
H 0.013 -3.354 -0.133
H -0.785 -1.883 -0.606
H -2.312 -3.782 0.291
H 1.829 -1.190 3.347
H 1.595 -2.824 4.060
H 0.189 -1.723 3.889
H 0.271 1.418 1.231
H -0.702 3.106 -0.199

Relaxed:
31
positions
C -1.394 4.238 -2.363
O -0.753 3.106 -2.917
C -0.248 2.196 -2.040
C 0.366 1.080 -2.607
C 0.911 0.101 -1.793
C 0.868 0.205 -0.400
C 1.434 -0.871 0.486
C 0.352 -1.667 1.215
C -0.510 -2.478 0.273
C -1.751 -3.011 0.935
O -2.156 -2.651 2.013
O 0.938 -2.592 2.116
C 1.133 -2.054 3.405
C 0.253 1.327 0.146
C -0.306 2.321 -0.655
H -0.702 4.825 -1.756
H -2.252 3.948 -1.754
H -1.730 4.833 -3.205
H 0.407 1.001 -3.684
H 1.387 -0.759 -2.246
H 2.040 -1.564 -0.100
H 2.092 -0.426 1.236
H -0.294 -0.980 1.773
H 0.064 -3.318 -0.125
H -0.829 -1.879 -0.586
H -2.314 -3.763 0.354
H 1.794 -1.183 3.387
H 1.593 -2.831 4.009
H 0.176 -1.768 3.850
H 0.207 1.439 1.222
H -0.772 3.176 -0.189

# Oc1ccc(Oc2ccccc2)cc1

1.424 eV higher:
24
positions
O -0.958 3.443 -3.126
C -0.368 2.570 -2.258
C 0.573 1.632 -2.663
C 0.992 0.914 -1.670
C 0.762 0.853 -0.401
O 1.378 0.030 0.524
C 0.624 -0.969 1.088
C 1.187 -1.604 2.192
C 0.503 -2.639 2.810
C -0.742 -3.046 2.335
C -1.290 -2.409 1.230
C -0.614 -1.368 0.597
C -0.173 1.795 0.009
C -0.743 2.652 -0.920
H -0.617 3.284 -4.009
H 0.868 1.574 -3.704
H 1.872 0.032 -2.027
H 2.152 -1.272 2.547
H 0.941 -3.127 3.670
H -1.276 -3.849 2.821
H -2.253 -2.717 0.849
H -1.046 -0.877 -0.262
H -0.450 1.850 1.053
H -1.471 3.392 -0.622

Relaxed:
24
positions
O -0.958 3.443 -3.126
C -0.368 2.570 -2.258
C 0.573 1.632 -2.663
C 1.138 0.767 -1.730
C 0.762 0.853 -0.401
O 1.378 0.030 0.524
C 0.624 -0.969 1.088
C 1.187 -1.604 2.192
C 0.503 -2.639 2.810
C -0.742 -3.046 2.335
C -1.290 -2.409 1.230
C -0.614 -1.368 0.597
C -0.173 1.795 0.009
C -0.743 2.652 -0.920
H -0.617 3.284 -4.009
H 0.868 1.574 -3.704
H 1.872 0.032 -2.027
H 2.152 -1.272 2.547
H 0.941 -3.127 3.670
H -1.276 -3.849 2.821
H -2.253 -2.717 0.849
H -1.046 -0.877 -0.262
H -0.450 1.850 1.053
H -1.471 3.392 -0.622

# COC(C)(F)OC

Relaxed:
16
positions
C -0.883 -1.310 1.282
O -0.522 -0.796 0.010
C 0.283 0.325 0.023
C 1.600 0.166 0.738
F -0.431 1.339 0.672
O 0.525 0.706 -1.261
C -0.634 0.851 -2.080
H -1.617 -2.086 1.095
H -0.024 -1.750 1.790
H -1.324 -0.536 1.907
H 2.188 1.066 0.587
H 1.438 0.024 1.802
H 2.130 -0.688 0.327
H -1.085 -0.117 -2.286
H -0.283 1.301 -3.002
H -1.361 1.505 -1.605

0.672 eV higher:
16
positions
C -0.911 -1.267 1.277
O -0.612 -0.799 -0.039
C 0.251 0.344 -0.003
C 1.630 0.183 0.782
F -0.427 1.327 0.639
O 0.482 0.633 -1.336
C -0.676 0.802 -2.105
H -1.672 -2.073 1.107
H -0.010 -1.767 1.792
H -1.332 -0.512 1.864
H 2.226 1.079 0.632
H 1.484 -0.012 1.803
H 2.105 -0.689 0.367
H -1.102 -0.102 -2.281
H -0.209 1.339 -3.013
H -1.349 1.548 -1.631

# N#Cc1ccc(C2=CCC[C@@H]2[C@@H]2CO2)cc1

Relaxed:
29
positions
N 4.031 0.150 4.642
C 3.289 0.009 3.764
C 2.370 -0.169 2.678
C 2.808 -0.729 1.476
C 1.918 -0.896 0.430
C 0.574 -0.519 0.556
C -0.373 -0.719 -0.550
C -0.290 -1.657 -1.505
C -1.394 -1.542 -2.517
C -2.388 -0.593 -1.827
C -1.551 0.202 -0.808
C -1.061 1.508 -1.377
C -0.850 2.687 -0.543
O -2.002 2.582 -1.389
C 0.155 0.049 1.763
C 1.038 0.220 2.819
H 3.843 -1.018 1.367
H 2.268 -1.307 -0.506
H 0.486 -2.409 -1.559
H -1.009 -1.125 -3.452
H -1.840 -2.505 -2.765
H -3.131 -1.182 -1.291
H -2.916 0.061 -2.519
H -2.129 0.427 0.090
H -0.481 1.423 -2.293
H -0.131 3.438 -0.842
H -1.061 2.624 0.518
H -0.877 0.344 1.888
H 0.703 0.651 3.751

0.503 eV higher:
29
positions
N 4.031 0.150 4.642
C 3.289 0.009 3.764
C 2.370 -0.169 2.678
C 2.808 -0.729 1.476
C 1.918 -0.896 0.430
C 0.574 -0.519 0.556
C -0.366 -0.794 -0.626
C -0.290 -1.657 -1.505
C -1.394 -1.542 -2.517
C -2.388 -0.593 -1.827
C -1.551 0.202 -0.808
C -1.061 1.508 -1.377
C -0.850 2.687 -0.543
O -2.002 2.582 -1.389
C 0.155 0.049 1.763
C 1.038 0.220 2.819
H 3.843 -1.018 1.367
H 2.268 -1.307 -0.506
H 0.486 -2.409 -1.559
H -1.009 -1.125 -3.452
H -1.840 -2.505 -2.765
H -3.131 -1.182 -1.291
H -2.916 0.061 -2.519
H -2.129 0.427 0.090
H -0.481 1.423 -2.293
H -0.131 3.438 -0.842
H -1.061 2.624 0.518
H -0.877 0.344 1.888
H 0.703 0.651 3.751

# C[S@@](=O)[C@H]1NC(=O)[C@H]1OC(F)(F)F

Relaxed:
19
positions
C 1.993 0.800 0.090
S 1.523 -0.675 0.992
O 1.976 -0.459 2.390
C -0.282 -0.390 1.123
N -0.637 0.930 1.597
C -1.199 1.363 0.420
O -1.593 2.418 0.023
C -1.124 -0.078 -0.142
O -0.521 -0.191 -1.411
C -0.782 -1.345 -2.060
F -0.432 -2.412 -1.337
F -2.075 -1.480 -2.349
F -0.094 -1.344 -3.182
H 1.609 0.763 -0.926
H 3.080 0.786 0.085
H 1.637 1.679 0.623
H -0.625 -1.212 1.749
H -0.359 1.413 2.437
H -2.097 -0.565 -0.123

1.208 eV higher:
19
positions
C 2.015 0.799 0.182
S 1.460 -0.660 1.033
O 1.972 -0.467 2.403
C -0.241 -0.391 1.097
N -0.659 0.977 1.533
C -1.200 1.306 0.406
O -1.582 2.372 0.050
C -1.023 -0.092 -0.191
O -0.474 -0.129 -1.409
C -0.860 -1.375 -2.074
F -0.462 -2.461 -1.379
F -2.170 -1.472 -2.355
F -0.105 -1.324 -3.169
H 1.648 0.755 -0.847
H 3.083 0.833 0.182
H 1.655 1.689 0.684
H -0.654 -1.148 1.769
H -0.337 1.466 2.465
H -2.118 -0.495 -0.173